Electron affinities of radicals (computed, gas phase, 298.15 K, from a machine-learned potential, ±2 kJ/mol)

radical,anion,electron affinity (kJ/mol)
CC1C(Br)CC1C([NH])=O,CC1C(Br)CC1C([NH-])=O,312
[C]#CCN(C)C(=O)CCCl,[C-]#CCN(C)C(=O)CCCl,338
[CH2]S(=O)(=O)C=C[N+](=O)[O-],[CH2-]S(=O)(=O)C=C[N+](=O)[O-],307